**Bond lengths and angles (calculated, gas phase, atoms numbered as in the SMILES, hydrogens last)**

CC#C/C=N\C(=O)C[N+](=O)[O-]:

bond    length (Å)
C1-C2   1.455
C2#C3   1.210
C3-C4   1.428
C4=N5   1.280
N5-C6   1.406
C6=O7   1.198
C6-C8   1.523
C8-N9   1.484
N9=O10  1.217
N9-O11  1.222

angle       value (degrees)
C1-C2-C3    178.5
C2-C3-C4    171.6
C3-C4-N5    123.1
C4-N5-C6    117.2
N5-C6-O7    124.1
N5-C6-C8    112.2
O7-C6-C8    123.6
C6-C8-N9    108.9
C8-N9-O10   117.5
C8-N9-O11   116.5
O10-N9-O11  126.0

O=C(N[C@@H]1CCCSC1)C1CCOCC1:

bond     length (Å)
O1=C2    1.222
C2-N3    1.355
N3-C4    1.450
C4-C5    1.530
C5-C6    1.525
C6-C7    1.522
C7-S8    1.810
S8-C9    1.809
C2-C10   1.516
C10-C11  1.534
C11-C12  1.529
C12-O13  1.418
O13-C14  1.420
C14-C15  1.532
C9-C4    1.523
C15-C10  1.530

angle       value (degrees)
O1-C2-N3    122.4
O1-C2-C10   122.2
N3-C2-C10   115.4
C2-N3-C4    121.8
N3-C4-C5    111.9
N3-C4-C9    109.2
C5-C4-C9    111.7
C4-C5-C6    113.3
C5-C6-C7    112.6
C6-C7-S8    112.6
C7-S8-C9    97.2
S8-C9-C4    112.4
C2-C10-C11  111.2
C2-C10-C15  109.2